Calculated positions (Å), relaxed molecules. Atoms in the order of the SMILES, hydrogens last

atom x y z
C1 -4.784 -0.389 1.086
C2 -3.363 -0.412 0.760
C3 -2.192 -0.433 0.475
C4 -0.763 -0.462 0.180
C5 0.068 0.012 1.377
C6 1.522 -0.021 1.091
C7 2.430 0.937 0.768
C8 3.665 0.254 0.518
C9 3.406 -1.062 0.706
O10 2.108 -1.250 1.060
O11 -0.511 0.427 -0.924
C12 0.348 -0.021 -1.869
C13 0.623 1.054 -2.876
O14 0.824 -1.125 -1.880
H15 -5.264 -1.320 0.788
H16 -5.280 0.430 0.568
H17 -4.933 -0.254 2.155
H18 -0.451 -1.463 -0.112
H19 -0.168 -0.626 2.229
H20 -0.228 1.031 1.623
H21 2.238 1.993 0.718
H22 4.611 0.683 0.241
H23 4.006 -1.949 0.633
H24 1.298 1.781 -2.427
H25 1.092 0.616 -3.749
H26 -0.296 1.568 -3.145

Bonds of each atom but hydrogen, with their lengths:
C1: C2 1.458, H15 1.089, H16 1.089, H17 1.088
C2: C1 1.458, C3 1.205
C3: C2 1.205, C4 1.459
C4: C3 1.459, C5 1.532, O11 1.440, H18 1.088
C5: C4 1.532, C6 1.482, H19 1.090, H20 1.089
C6: C5 1.482, C7 1.359, O10 1.362
C7: C6 1.359, C8 1.433, H21 1.074
C8: C7 1.433, C9 1.354, H22 1.075
C9: C8 1.354, O10 1.358, H23 1.073
O10: C6 1.362, C9 1.358
O11: C4 1.440, C12 1.353
C12: O11 1.353, C13 1.498, O14 1.202
C13: C12 1.498, H24 1.089, H25 1.083, H26 1.087
O14: C12 1.202

Double bond: C12=O14
Triple bond: C2#C3
Aromatic bonds: C6:C7, C6:O10, C7:C8, C8:C9, C9:O10

C4 [C@H]: H18, C5, O11 anticlockwise seen from C3

SMILES: CC#C[C@H](Cc1ccco1)OC(C)=O

---

atom x y z
N1 0.691 -2.907 -2.169
C2 1.116 -1.868 -1.895
C3 1.603 -0.532 -1.562
C4 0.607 0.538 -1.995
F5 1.184 1.758 -1.665
C6 -0.759 0.431 -1.334
C7 -0.701 0.317 0.165
C8 -0.858 -0.922 0.786
C9 -0.775 -1.038 2.169
C10 -0.532 0.087 2.949
C11 -0.377 1.328 2.339
C12 -0.461 1.441 0.957
H13 2.556 -0.361 -2.058
H14 1.756 -0.467 -0.484
H15 0.491 0.523 -3.079
H16 -1.329 1.310 -1.634
H17 -1.261 -0.442 -1.755
H18 -1.046 -1.801 0.182
H19 -0.902 -2.005 2.635
H20 -0.471 -0.001 4.024
H21 -0.193 2.208 2.939
H22 -0.337 2.407 0.485

Bonds of each atom but hydrogen, with their lengths:
N1: C2 1.156
C2: N1 1.156, C3 1.460
C3: C2 1.460, C4 1.525, H13 1.088, H14 1.091
C4: C3 1.525, F5 1.389, C6 1.521, H15 1.090
F5: C4 1.389
C6: C4 1.521, C7 1.504, H16 1.090, H17 1.092
C7: C6 1.504, C8 1.395, C12 1.396
C8: C7 1.395, C9 1.390, H18 1.083
C9: C8 1.390, C10 1.390, H19 1.081
C10: C9 1.390, C11 1.391, H20 1.080
C11: C10 1.391, C12 1.389, H21 1.081
C12: C7 1.396, C11 1.389, H22 1.082

Triple bond: N1#C2
Aromatic bonds: C7:C8, C7:C12, C8:C9, C9:C10, C10:C11, C11:C12

C4 [C@H]: H15, F5, C6 anticlockwise seen from C3

SMILES: N#CC[C@H](F)Cc1ccccc1